# (BN)5 clusters (machine-learned potential, ±0.05 eV), computed

| isomer | shape | neighbours per atom | relative energy (eV) |
| --- | --- | --- | --- |
| A | flat | 2.0 | 0.0 |
| B | flat | 2.0 | 4.7 |
| C | flat | 2.0 | 4.8 |
| D | flattened | 2.2 | 4.9 |
| E | long | 2.0 | 5.2 |
| F | flattened | 2.2 | 5.3 |
| G | flattened | 2.2 | 5.3 |

Isomer A (Å):
N (1.16, 0.20, 1.66); N (1.37, -1.68, -0.21); B (0.38, -1.58, -1.09); B (-1.60, 1.22, 0.03); B (-1.43, -0.35, -1.54); B (1.32, -0.76, 0.75); N (-0.65, -1.37, -1.90); B (0.10, 0.97, 1.45); N (-2.11, 0.69, -1.07); N (-0.99, 1.66, 1.13)

Neighbours:
B: 5 with 2 N
N: 5 with 2 B

Isomer B (Å):
N -0.274 -4.135 -0.099
B 0.715 -0.713 1.062
N 1.362 0.372 1.463
N -0.293 -3.023 0.061
B -0.591 1.546 -0.647
N 0.457 2.241 -0.197
B -1.180 -0.518 -0.487
N -1.561 0.673 -0.927
B -0.339 -1.628 0.290
B 1.011 1.382 0.664

Neighbours:
B: 2 with 1 B and 1 N, 2 with 2 N, 1 with 2 B and 1 N
N: 3 with 2 B, 1 with 1 N, 1 with 1 B and 1 N

Isomer C (Å):
N 1.771 0.037 1.064
N 0.976 -1.196 -1.145
B -0.291 -0.967 -1.482
B -1.247 1.370 1.436
B -2.212 0.920 0.273
B 1.420 -0.606 -0.054
N -1.571 -0.631 -1.671
B 0.854 0.769 1.658
N -1.949 0.166 -0.698
N -0.169 1.480 2.163

Neighbours:
B: 3 with 2 N, 2 with 1 B and 1 N
N: 3 with 2 B, 2 with 1 B and 1 N

# (CdSe)3 clusters (±0.5 kcal/mol)

| isomer | shape | neighbours per atom | relative energy (kcal/mol) |
| --- | --- | --- | --- |
| A | flat | 2.0 | 0 |
| B | flattened | 1.7 | 41 |
| C | flat | 2.0 | 44 |
| D | compact | 2.0 | 47 |
| E | long | 1.7 | 58 |
| F | compact | 2.7 | 62 |

Isomer A (Å):
6
Cd3Se3
Se     -1.011     -2.099     -2.078
Se      2.032     -2.988      1.586
Se     -0.121      1.337      1.220
Cd     -0.836     -0.111     -0.637
Cd      1.165     -0.691      1.759
Cd      0.576     -2.948     -0.399

Neighbours:
Cd: 3 with 2 Se
Se: 3 with 2 Cd

Isomer B (Å):
Se (-0.92, -0.65, 1.76); Se (2.07, -2.30, -2.92); Cd (-0.21, 0.74, -0.19); Cd (1.24, -0.03, -2.26); Se (2.80, -2.69, -0.68); Cd (0.84, -2.00, 0.67)

Neighbours:
Cd: 2 with 1 Se, 1 with 2 Se
Se: 2 with 1 Cd and 1 Se, 1 with 2 Cd

Isomer C (Å):
6
Cd3Se3
Cd     -2.798     -1.880      7.417
Se     -0.225     -1.597      3.950
Cd      1.079      1.542      4.812
Se     -0.157      1.893      6.918
Cd     -0.878     -0.318      6.006
Se      1.368     -0.078      2.977

Neighbours:
Cd: 1 with 1 Cd, 1 with 2 Se, 1 with 1 Cd and 2 Se
Se: 2 with 1 Cd and 1 Se, 1 with 2 Cd

# (KI)4 clusters (from a machine-learned potential, ±0.5 kcal/mol)

isomer  shape  neighbours per atom  relative energy (kcal/mol)
A       round  3.0                  0
B       flat   2.5                  19
C       long   2.8                  19
D       long   2.8                  20

Isomer A (Å):
I (-2.94, 0.18, 0.78); K (2.81, -0.07, 0.42); K (-0.81, -1.96, 2.21); I (1.10, 2.29, -1.23); I (1.30, 0.38, 3.37); I (0.92, -2.66, -0.57); K (-0.64, 2.47, 1.62); K (-0.98, -0.25, -1.90)

Neighbours:
I: 4 with 3 K
K: 4 with 3 I

Isomer B (Å):
8
K4I4
I      -0.767      0.892     -2.193
I       1.441     -1.546      1.522
I       3.141      3.905     -1.822
K      -0.080     -3.838      3.299
K       2.154      1.109     -0.386
K      -1.475     -1.757     -0.274
I      -2.806     -4.088      1.638
K       0.396      3.677     -3.455

Neighbours:
I: 2 with 3 K, 2 with 2 K
K: 2 with 2 I, 2 with 3 I

Isomer C (Å):
atom,x,y,z
K,2.764,3.154,5.382
I,4.272,0.897,-1.558
I,0.829,4.002,2.927
K,-0.690,1.000,3.263
I,-0.331,-0.204,0.219
K,2.578,1.441,1.233
K,1.623,-0.718,-2.351
I,2.317,0.074,4.495

Neighbours:
I: 3 with 3 K, 1 with 2 K
K: 2 with 2 I, 1 with 3 I, 1 with 4 I

# (NaCl)3 clusters (±0.05 eV)

| isomer | shape | neighbours per atom | relative energy (eV) |
| --- | --- | --- | --- |
| A | flat | 2.0 | 0.0 |
| B | flat | 2.3 | 0.0 |
| C | compact | 2.7 | 0.2 |

Isomer A (Å):
Na 2.304 -0.724 3.626
Na 0.511 -1.576 0.151
Na 1.109 2.240 1.219
Cl 0.185 0.791 -0.609
Cl 2.201 1.774 3.427
Cl 1.546 -2.628 2.180

Neighbours:
Cl: 3 with 2 Na
Na: 3 with 2 Cl

Isomer B (Å):
Cl (-0.13, 0.93, 0.86); Cl (2.14, 0.38, -2.36); Na (-2.32, -0.35, 0.96); Na (-0.13, -0.58, -1.64); Na (2.06, 1.62, -0.22); Cl (-2.39, -1.67, -1.14)

Neighbours:
Cl: 2 with 2 Na, 1 with 3 Na
Na: 2 with 2 Cl, 1 with 3 Cl

Isomer C (Å):
Cl -1.644 3.841 -0.802
Na 0.613 2.805 -1.261
Na 0.932 -0.627 -2.283
Na -1.903 1.424 -1.483
Cl 0.211 0.354 -0.086
Cl -0.041 1.340 -3.502

Neighbours:
Cl: 2 with 3 Na, 1 with 2 Na
Na: 2 with 3 Cl, 1 with 2 Cl